# Proton affinities of C=CCSCC(C)=O, calculated (gas phase, 298.15 K, machine-learned potential, ±1.9 kJ/mol)

ion formed	atom	proton affinity (kJ/mol)
C=CCSCC(C)=[OH+]	O	855.6
C=CC[SH+]CC(C)=O	S	851.0